Computed conformers of C=CC/C=C/[C@@H]1C[C@H]1c1ccc(OC)cc1 (isolated molecules, atoms numbered as in the SMILES, hydrogens last, from a machine-learned potential, ±0.4 kJ/mol):

| conformer | shape | energy above the lowest (kJ/mol) |
| --- | --- | --- |
| 1 | C1-C2-C3-C4 118°; C2-C3-C4-C5 116°; C4-C5-C6-C7 -147°; C7-C8-C9-C10 -53°; C11-C12-O13-C14 0° | 0.00 |
| 2 | C1-C2-C3-C4 9°; C2-C3-C4-C5 -115°; C4-C5-C6-C7 -145°; C7-C8-C9-C10 138°; C11-C12-O13-C14 2° | 0.59 |
| 3 | C1-C2-C3-C4 117°; C2-C3-C4-C5 -13°; C4-C5-C6-C7 -146°; C7-C8-C9-C10 -60°; C11-C12-O13-C14 180° | 1.25 |
| 4 | C1-C2-C3-C4 117°; C2-C3-C4-C5 118°; C4-C5-C6-C7 96°; C7-C8-C9-C10 131°; C11-C12-O13-C14 2° | 4.59 |
| 5 | C1-C2-C3-C4 -117°; C2-C3-C4-C5 11°; C4-C5-C6-C7 -21°; C7-C8-C9-C10 129°; C11-C12-O13-C14 179° | 5.82 |